Conformers of OCCONc1coc(O)n1 (calculated, gas phase, atoms numbered as in the SMILES, hydrogens last, ±0.1 kcal/mol)

| conformer | shape | relative energy (kcal/mol) |
| --- | --- | --- |
| 1 | H12-O1-C2-C3 -68°; O1-C2-C3-O4 76°; C2-C3-O4-N5 -94°; C3-O4-N5-C6 125°; O4-N5-C6-C7 116°; hydrogen bond O1-H···N11 1.93 Å | 0.00 |
| 2 | H12-O1-C2-C3 49°; O1-C2-C3-O4 -82°; C2-C3-O4-N5 59°; C3-O4-N5-C6 -134°; O4-N5-C6-C7 19° | 0.31 |
| 3 | H12-O1-C2-C3 -79°; O1-C2-C3-O4 60°; C2-C3-O4-N5 65°; C3-O4-N5-C6 -127°; O4-N5-C6-C7 -125°; hydrogen bond O1-H···N11 2.04 Å | 0.37 |
| 4 | H12-O1-C2-C3 -46°; O1-C2-C3-O4 81°; C2-C3-O4-N5 -61°; C3-O4-N5-C6 -110°; O4-N5-C6-C7 15° | 0.58 |
| 5 | H12-O1-C2-C3 61°; O1-C2-C3-O4 -61°; C2-C3-O4-N5 169°; C3-O4-N5-C6 -107°; O4-N5-C6-C7 24° | 2.36 |

19
OCCONc1coc(O)n1 conformer 1, 0.00 kcal/mol
O 1.152 1.522 1.244
C -0.167 1.982 1.416
C -0.944 2.135 0.127
O -1.391 0.884 -0.410
N -0.458 0.384 -1.377
C -0.071 -0.908 -1.014
C -0.252 -2.086 -1.644
O 0.450 -3.048 -0.933
C 0.969 -2.368 0.086
O 1.678 -3.089 0.937
N 0.721 -1.104 0.116
H 1.108 0.608 0.929
H -0.735 1.330 2.089
H -0.097 2.965 1.885
H -0.351 2.657 -0.622
H -1.861 2.693 0.324
H -0.985 0.344 -2.243
H -0.770 -2.412 -2.524
H 2.006 -2.489 1.615

19
OCCONc1coc(O)n1 conformer 2, 0.31 kcal/mol
O 2.384 1.074 -0.460
C 2.299 -0.245 -0.958
C 1.257 -0.414 -2.043
O -0.072 -0.580 -1.545
N -0.430 0.558 -0.769
C -1.029 0.106 0.414
C -0.983 -1.100 1.011
O -1.684 -0.973 2.209
C -2.088 0.291 2.205
O -2.797 0.660 3.262
N -1.749 1.008 1.187
H 1.481 1.343 -0.264
H 2.093 -0.962 -0.155
H 3.278 -0.481 -1.376
H 1.433 -1.334 -2.599
H 1.295 0.435 -2.730
H -1.109 1.083 -1.311
H -0.568 -2.058 0.778
H -3.012 1.590 3.143

19
OCCONc1coc(O)n1 conformer 3, 0.37 kcal/mol
O -1.168 1.608 -1.460
C -0.725 2.231 -0.279
C -1.436 1.712 0.951
O -1.256 0.310 1.159
N 0.124 0.045 1.424
C 0.565 -0.945 0.545
C 1.157 -2.130 0.799
O 1.529 -2.669 -0.428
C 1.089 -1.767 -1.315
O 1.277 -2.026 -2.599
N 0.519 -0.722 -0.830
H -0.728 0.748 -1.489
H -0.939 3.297 -0.367
H 0.354 2.116 -0.152
H -1.111 2.262 1.838
H -2.513 1.812 0.832
H 0.152 -0.304 2.376
H 1.401 -2.696 1.676
H 1.709 -2.881 -2.682

19
OCCONc1coc(O)n1 conformer 4, 0.58 kcal/mol
O 2.848 0.171 -0.425
C 2.549 -1.153 -0.818
C 1.282 -1.693 -0.190
O 0.086 -1.276 -0.853
N -0.002 0.143 -0.812
C -1.052 0.514 0.042
C -1.728 -0.206 0.957
O -2.605 0.678 1.584
C -2.374 1.834 0.975
O -3.110 2.852 1.399
N -1.471 1.837 0.051
H 2.025 0.664 -0.504
H 3.388 -1.769 -0.498
H 2.465 -1.239 -1.907
H 1.250 -2.779 -0.273
H 1.240 -1.408 0.865
H -0.214 0.433 -1.761
H -1.742 -1.227 1.275
H -2.836 3.624 0.894